Computed bonds broken and formed (isolated molecules, 298.15 K, bond dissociation enthalpies in kcal/mol, machine-learned potential, ±0.5 kcal/mol)

CC(C)(C)C#[N+][O-] + OO -> CO + CC(C)(O)C#[N+][O-]; broken C-C in CC(C)(C)C#[N+][O-] 75.3, O-O in OO 50.1; formed C-O in CO 91.8, C-O in CC(C)(O)C#[N+][O-] 80.9; ΔH 125.4 - 172.7 = -47.3 kcal/mol